Distorted molecules, calculated forces (nN, ±0.014) and positions (pm). Atoms in the order of the SMILES, hydrogens last

C=CC[C@H]1COC(=O)[C@@H]1Cc1ccccc1

Energy above the relaxed shape: 83 zJ

atom  Fx (nN)  Fy (nN)  Fz (nN)  x (pm)  y (pm)  z (pm)
C1    -0.494   -0.157   -0.126   277.5   -47.6   -335.3
C2    1.376    0.700    2.375    228.1   -46.6   -212.9
C3    -1.521   1.934    -1.112   99.7    -106.6  -169.7
C4    -0.721   -1.385   2.609    3.4     2.5     -119.7
C5    3.541    0.433    -2.443   -39.6   110.0   -216.8
O6    0.968    2.316    -2.283   -161.4  162.9   -167.5
C7    -2.299   -4.085   3.350    -220.8  77.1    -91.0
O8    0.693    0.575    -0.661   -328.6  93.6    -38.7
C9    2.149    4.091    -0.670   -136.4  -52.5   -74.4
C10   -0.847   -1.869   0.605    -145.5  -114.9  61.5
C11   0.640    -1.335   -1.876   -82.8   -38.4   175.6
C12   -0.664   2.267    2.585    46.5    -73.0   216.5
C13   -2.043   -0.263   -2.508   106.2   0.8     322.0
C14   0.522    -2.549   -1.561   39.2    111.3   376.7
C15   -0.775   1.176    0.621    -88.0   142.6   332.8
C16   -1.308   1.450    1.138    -149.0  68.0    231.8
H17   0.924    0.507    -0.085   370.0   -2.4    -361.6
H18   -0.419   -0.494   -0.928   222.2   -95.1   -412.9
H19   -0.537   -0.478   -1.102   285.0   2.3     -130.6
H20   -0.010   -0.738   -0.719   49.3    -152.8  -253.2
H21   0.170    -0.564   0.840    113.5   -180.6  -93.4
H22   -0.218   0.121    -0.659   48.2    48.3    -29.5
H23   -0.865   0.637    1.631    -46.3   67.8    -321.6
H24   -1.438   -0.954   0.400    36.2    192.5   -225.7
H25   -0.808   -1.510   -1.123   -170.2  -117.6  -150.9
H26   -0.421   0.774    0.303    -99.1   -215.5  54.1
H27   0.645    -0.010   0.134    -253.3  -130.4  80.4
H28   0.647    -0.768   -0.469   94.5    -157.9  174.3
H29   1.275    -0.152   0.823    204.3   -26.1   350.7
H30   0.474    1.480    1.577    90.3    163.0   452.0
H31   0.343    -0.872   -0.692   -140.4  227.2   380.4
H32   1.027    -0.281   0.029    -251.8  92.8    201.5

N#C[C@H](CC=O)C1CC1

Energy above the relaxed shape: 145 zJ

atom  Fx (nN)  Fy (nN)  Fz (nN)  x (pm)  y (pm)  z (pm)
N1    0.841    -0.760   4.760    -24.8   -16.5   293.7
C2    -1.476   -0.277   -5.275   -41.4   8.3     184.5
C3    1.062    4.703    2.075    -64.5   27.5    39.3
C4    1.574    -1.748   2.594    -147.2  -81.7   -23.8
C5    0.283    1.469    0.299    -203.2  -50.8   -156.5
O6    -0.268   -0.479   -0.489   -193.3  59.1    -206.1
C7    -3.483   -4.432   -9.457   71.4    62.3    -21.1
C8    4.264    2.167    -2.613   191.7   105.6   38.6
C9    -1.421   -0.930   4.105    186.7   -38.4   -4.2
H10   0.021    -1.259   -0.387   -120.1  124.8   37.5
H11   -0.343   0.488    -0.684   -87.7   -175.2  -22.6
H12   -0.423   0.082    -0.609   -226.7  -105.2  48.2
H13   -0.519   -0.555   -0.862   -257.7  -132.2  -202.4
H14   0.177    0.404    4.393    59.1    77.7    -138.7
H15   0.508    0.500    3.471    185.9   131.7   137.9
H16   -1.421   -0.805   1.427    258.9   170.0   -24.2
H17   0.395    1.535    -2.015   174.2   -112.5  80.9
H18   0.231    -0.104   -0.733   245.4   -70.5   -86.8

CC(C)C1=C[C@H]1[S@@](C)=O

Energy above the relaxed shape: 335 zJ

atom  Fx (nN)  Fy (nN)  Fz (nN)  x (pm)  y (pm)  z (pm)
C1    2.827    5.987    -3.041   -79.8   -134.4  229.7
C2    0.481    0.998    8.421    46.5    -108.3  127.6
C3    -4.749   -6.709   3.885    58.3    -211.8  26.0
C4    -1.008   -9.962   2.867    33.1    24.9    69.8
C5    9.993    11.653   2.270    65.3    141.6   50.7
C6    -13.224  1.357    -6.592   -38.3   100.8   -24.7
S7    5.233    -2.074   2.598    -26.8   59.7    -210.2
C8    -1.877   3.682    2.551    -41.1   225.1   -266.9
O9    -4.035   1.154    -0.885   124.7   18.7    -212.8
H10   -1.973   -0.377   -0.719   -164.3  -120.7  167.6
H11   0.470    -1.101   -0.767   -85.2   -54.8   307.4
H12   0.217    -3.981   1.691    -74.3   -227.8  270.1
H13   -2.259   0.112    -3.135   136.8   -108.7  205.2
H14   0.390    0.009    0.065    -34.6   -220.2  -32.1
H15   5.406    1.296    -4.682   134.8   -197.3  -34.7
H16   -0.838   3.193    -1.373   76.9    -317.2  76.0
H17   -0.984   -0.761   -0.148   138.5   221.1   69.7
H18   3.795    -1.769   -0.203   -151.8  144.4   -10.9
H19   2.700    -1.518   -0.778   -146.2  268.1   -240.8
H20   -0.520   -0.795   -0.103   33.5    290.2   -217.0
H21   -0.047   -0.395   -1.920   -23.3   234.2   -370.5